# Calculated geometry (gas phase, Å, at the energy minimum)

## C#C[C@@]1(S)CCC[C@@](O)(C(=O)NS(=O)(=O)[C@@H]2CCCC[C@H]2SC)C1, C16H25NO4S3

Rotational constants (GHz): 0.351, 0.128, 0.122

49
C16H25NO4S3
C -0.318 2.949 1.196
H -1.511 4.955 -0.270
H -2.250 -1.564 1.935
H 0.545 0.180 1.815
H -1.054 -3.322 -1.951
H -2.067 -2.243 3.562
H 0.150 -4.752 0.468
H -0.620 -1.827 0.116
C 0.096 0.774 -0.103
H 1.088 -3.878 -3.068
S 0.762 5.489 1.210
H 1.787 4.941 1.874
C -1.270 3.232 -1.549
H 3.321 2.361 -1.235
C 2.487 2.884 -0.833
H 1.676 -4.632 -1.595
C 1.453 -2.375 0.022
C -0.395 -4.071 -1.504
H -0.754 -5.049 -1.828
C 1.519 3.427 -0.364
H -2.359 -3.331 2.200
H -2.018 3.576 -2.264
C 0.321 3.984 0.258
H 2.119 -3.108 0.490
H 2.578 -2.331 -1.804
C -0.707 4.428 -0.792
O 2.716 -1.041 1.897
C 0.023 -2.615 0.521
H -1.123 3.454 1.737
C -1.906 2.215 -0.604
S -0.078 -2.510 2.336
C 1.031 -3.836 -1.980
H -0.236 5.133 -1.476
S 2.173 -0.822 0.597
N 0.903 0.218 0.869
C -0.946 1.747 0.479
C -0.467 -3.972 0.014
C 1.544 -2.483 -1.502
H -0.475 2.749 -2.116
H 0.412 2.609 1.930
O -1.615 0.934 1.452
H -2.759 2.675 -0.095
C -1.869 -2.410 2.505
O 2.973 -0.272 -0.444
H -1.489 -4.134 0.357
H -2.250 1.490 1.912
H -2.273 1.350 -1.155
H 0.960 -1.677 -1.947
O 0.171 0.503 -1.277

## C#C[C@@]1(S)CCC[C@@H]2[C@@H](CC[C@@H]3COCS[C@H]32)C1, C15H22OS2

Rotational constants (GHz): 0.653, 0.213, 0.198

40
C15H22OS2
C -0.859 0.314 2.610
H 0.540 3.260 1.481
C -0.540 -2.031 -1.290
C 1.018 -0.399 4.367
H -1.786 2.169 2.023
H 0.428 -0.576 1.163
H -2.313 -1.212 3.739
H -0.823 -2.893 -1.898
C 0.216 2.242 1.265
C 0.154 -0.066 3.594
H -0.582 2.323 3.284
H 2.162 -2.048 -1.816
H -0.324 -0.756 -3.003
H 3.416 0.683 -3.687
C -0.387 2.235 -0.140
H 1.769 -0.684 5.061
H -2.358 -2.045 -0.116
H -0.922 -1.572 1.621
H -2.342 0.366 0.416
C -1.413 -0.118 0.099
H -1.344 2.763 -0.088
O 2.277 -0.977 -3.574
H 1.319 -0.046 -0.551
H 0.079 -2.414 -0.472
H 1.115 1.624 1.322
S -2.531 0.042 3.323
H 3.376 -0.093 -2.081
H 0.248 2.827 -0.801
H 1.250 -2.664 -3.206
C 0.278 -1.062 -2.141
C 1.525 -1.760 -2.664
C 0.625 0.208 -1.358
C 2.784 0.175 -2.964
C -0.645 -0.550 1.355
C -0.638 0.874 -0.794
H -1.278 1.068 -1.663
C -1.783 -1.350 -0.730
C -0.795 1.830 2.336
H -2.426 -1.045 -1.561
S 1.512 1.358 -2.459

## C#C[C@@]1(S)CCC[C@@H]2[C@@H](CC[C@H]3COCS[C@@H]32)C1, C15H22OS2

Rotational constants (GHz): 0.808, 0.194, 0.172

40
C15H22OS2
H 2.300 -3.087 -3.675
H 0.277 -0.026 2.857
H 0.824 0.371 -3.046
C 0.208 -1.115 1.009
C 1.398 -3.223 -1.123
H -0.544 -1.567 0.360
H -2.083 0.540 1.006
C -1.804 3.733 1.864
H 2.864 -1.331 -0.250
H 1.081 1.702 -0.797
C -0.326 1.758 0.805
C -0.480 -0.358 2.138
H -0.941 3.981 2.492
H -1.067 1.638 -1.849
C 0.337 1.020 -0.370
C -1.248 0.863 1.634
C -0.658 0.693 -1.486
C 1.113 -0.173 0.216
C -1.822 1.615 2.829
O -2.588 2.754 2.485
H 0.017 -2.153 -3.296
H -0.820 -0.001 -3.492
C 1.301 -4.312 -0.615
C -0.099 -0.083 -2.677
H -0.996 1.919 3.490
H -0.670 -1.909 -1.711
H -2.488 0.966 3.395
H 1.795 0.274 0.951
H 1.228 -5.271 -0.164
H -2.422 4.616 1.725
C 2.048 -0.849 -0.791
C 1.481 -1.910 -1.761
C 0.116 -1.563 -2.385
H -1.510 0.138 -1.084
H -1.161 -1.018 2.680
H 2.504 -0.058 -1.394
H 0.799 -1.939 1.412
S 2.773 -1.988 -3.076
H 0.476 2.113 1.464
S -1.213 3.239 0.229

## C#C[C@@]1(S)CS[C@H](F)[C@@H]1Cl, C6H6ClFS2

Rotational constants (GHz): 1.044, 0.835, 0.659

16
C6H6ClFS2
S 2.130 -0.283 -0.314
Cl -0.513 -2.080 -1.440
C -0.644 -1.401 1.204
S -0.342 0.008 2.290
H -0.068 2.290 -3.407
C 0.076 1.153 0.935
C -0.659 -0.829 -0.208
H 2.077 -0.905 0.871
H -0.782 1.790 0.725
C 0.222 1.070 -1.520
F 0.337 -2.357 1.358
C 0.066 1.722 -2.520
H -1.632 -0.357 -0.353
H 0.926 1.764 1.222
H -1.587 -1.879 1.455
C 0.395 0.293 -0.298

## C#C[C@@]1(S)CS[C@H](F)[C@H]1Cl, C6H6ClFS2

Rotational constants (GHz): 1.024, 0.859, 0.643

16
C6H6ClFS2
H -1.119 -1.445 -3.703
C -0.869 -1.162 -2.710
F -0.611 1.227 2.420
H 1.351 -1.855 0.303
H -0.888 -1.042 1.999
H -1.420 1.360 0.070
C 1.222 -0.796 0.102
C -0.240 -0.465 -0.219
C 0.303 1.350 1.385
H 1.857 -0.492 -0.727
Cl 0.455 1.989 -1.208
H 0.678 2.368 1.421
C -0.382 1.043 0.055
C -0.583 -0.828 -1.590
S 1.655 0.168 1.580
S -1.410 -1.419 0.825

## C#C[C@@]1(S)CS[C@@](S)(B(O)O)[C@@H](F)C1, C7H10BFO2S3

Rotational constants (GHz): 0.746, 0.374, 0.353

24
C7H10BFO2S3
O 2.170 1.645 0.973
H -1.859 1.000 0.971
C -0.882 -0.528 -1.199
C -0.073 -1.530 -0.362
H -1.193 1.600 -1.340
S -2.669 -0.933 -0.973
H -3.037 -0.457 -2.168
H 0.084 -0.952 -4.773
H 2.004 -1.323 2.038
H 0.472 1.138 -0.994
C -0.197 -0.832 -3.756
C -0.814 1.181 0.710
C -0.525 -0.700 -2.604
H 3.130 1.631 0.970
H 0.397 -0.177 3.910
S -0.319 0.803 3.342
F -0.565 2.527 0.935
O 2.493 -0.526 1.805
S -0.453 -1.397 1.399
C -0.572 0.914 -0.765
C 0.074 0.334 1.618
H -0.313 -2.549 -0.661
B 1.655 0.489 1.456
H 0.992 -1.358 -0.531